Computed positions (Å) and forces (eV/Å, ±0.009), distorted molecules. Atoms in the order of the SMILES, hydrogens last

O=C(O)C/C(Cc1cccs1)=N\O:

Energy above the relaxed shape: 0.441 eV

22
positions, forces
O 1.479 -0.428 2.459 0.878 0.731 -1.021
C 2.005 -0.131 1.396 -1.446 -1.499 0.220
O 3.141 0.548 1.262 0.292 0.381 1.112
C 1.471 -0.565 0.033 0.659 1.298 0.239
C 0.278 -1.424 0.088 -0.735 2.589 1.102
C -1.048 -0.844 0.541 0.368 1.032 0.120
C -1.447 0.388 -0.262 0.366 -2.567 0.280
C -1.535 1.628 0.186 -0.828 3.231 -1.903
C -1.918 2.595 -0.914 0.856 -3.654 1.713
C -2.080 1.940 -2.080 0.194 -0.600 0.163
S -1.790 0.228 -1.929 -0.187 0.599 -0.524
N 0.260 -2.624 -0.193 -0.701 -3.293 -0.661
O 1.500 -3.123 -0.523 1.030 0.063 -0.209
H 3.409 0.752 2.183 0.020 -0.007 -0.634
H 2.297 -0.991 -0.521 0.020 -0.275 -0.041
H 1.212 0.357 -0.495 -0.022 0.056 0.011
H -1.797 -1.620 0.519 -0.205 -0.220 -0.182
H -0.958 -0.507 1.586 0.117 -0.200 -0.275
H -1.347 1.947 1.178 0.133 0.095 0.789
H -2.053 3.598 -0.753 -0.273 2.218 0.225
H -2.335 2.361 -3.020 -0.184 0.139 -0.563
H 1.360 -4.037 -0.765 -0.352 -0.114 0.041

C=CN(O)C(=O)O:

Energy above the relaxed shape: 0.144 eV

12
positions, forces
C -1.756 -1.278 -0.063 -0.207 -0.260 0.571
C -0.793 -0.523 0.470 0.831 0.609 -0.315
N 0.193 0.161 -0.295 -1.836 -1.193 0.806
O 0.099 -0.091 -1.659 -0.236 -0.054 0.477
C 1.219 0.920 0.131 -0.882 -1.227 -0.910
O 1.990 1.354 -0.689 0.993 0.901 0.068
O 1.258 1.035 1.459 -0.613 -0.284 -0.213
H -2.426 -1.754 0.659 0.198 0.168 -0.476
H -1.891 -1.472 -1.123 0.160 0.199 0.321
H -0.658 -0.360 1.540 -0.157 -0.097 -0.449
H 0.831 0.432 -1.982 0.652 0.413 -0.449
H 1.998 1.594 1.602 1.095 0.826 0.569

C[C@H](C[S@@](C)=O)OC(=O)C[N+](=O)[O-]:

Energy above the relaxed shape: 0.232 eV

24
positions, forces
C 1.224 -1.708 1.756 -0.418 0.836 -0.046
C 1.191 -0.549 0.778 -1.091 0.360 0.586
C 0.366 0.671 1.289 0.437 -0.787 0.814
S -1.447 0.341 1.263 1.155 0.451 0.864
C -1.838 1.876 2.144 0.234 -1.522 1.775
O -1.859 0.535 -0.129 -0.533 0.107 -0.912
O 0.540 -1.063 -0.415 0.409 0.155 0.297
C 0.619 -0.260 -1.471 0.308 0.949 -1.211
O 1.326 0.730 -1.566 -1.079 -1.411 0.153
C -0.353 -0.784 -2.559 0.578 1.050 0.424
N 0.052 -0.181 -3.882 0.600 -1.333 0.496
O 1.033 -0.721 -4.403 -0.601 0.600 0.089
O -0.600 0.736 -4.323 -0.034 0.267 -0.165
H 1.698 -1.379 2.673 0.321 -0.104 0.064
H 0.216 -2.010 2.024 -0.136 -0.130 -0.136
H 1.744 -2.525 1.300 0.317 -0.492 0.006
H 2.186 -0.199 0.542 0.199 -0.023 -0.242
H 0.558 1.546 0.666 -0.192 -0.008 0.083
H 0.638 0.871 2.356 -0.125 -0.084 -0.858
H -1.452 1.804 3.211 -0.481 0.104 -1.355
H -1.425 2.695 1.627 0.518 0.983 -0.625
H -2.910 1.911 2.147 -0.529 0.198 0.078
H -1.356 -0.432 -2.304 0.194 -0.133 -0.048
H -0.275 -1.861 -2.628 -0.053 -0.035 -0.132